## Heats of reaction, calculated (isolated molecules, 298.15 K, ±0.02 to 0.05 eV)

| reaction | type | heat of reaction (eV) |
| --- | --- | --- |
| CC(=O)OC=NOC(=O)Cc1ccncc1 + methane (C) = CC(=O)OC=NOC=O + CCc1ccncc1 | exchange of groups with methane | 0.282 |
| CC(=O)OC=NOC(=O)Cc1ccncc1 + nitric acid (O[N+](=O)[O-]) = CC(=O)OC=NOC(=O)Cc1ccncc1[N+](=O)[O-] + water (O) | nitration of the aromatic ring with nitric acid | -1.235 |
| CC(=O)OC=NOC(=O)Cc1ccncc1 + chlorine (ClCl) = CC(=O)OC=NOC(=O)Cc1ccnc(Cl)c1 + hydrogen chloride (Cl) | chlorination of the aromatic ring | -1.317 |
| CC(=O)OC=NOC(=O)Cc1ccncc1 + nitric acid (O[N+](=O)[O-]) = CC(=O)OC=NOC(=O)Cc1ccnc([N+](=O)[O-])c1 + water (O) | nitration of the aromatic ring with nitric acid | -1.333 |
| CC(=O)OC=NOC(=O)Cc1ccncc1 + hydrogen ([H][H]) = CC(=O)OCNOC(=O)Cc1ccncc1 | hydrogenation of the C=N bond | -1.050 |
| CC(=O)OC=NOC(=O)Cc1ccncc1 + methane (C) = ethane (CC) + O=COC=NOC(=O)Cc1ccncc1 | exchange of groups with methane | 0.503 |
| CC(=O)OC=NOC(=O)Cc1ccncc1 + chlorine (ClCl) = O=C(CCl)OC=NOC(=O)Cc1ccncc1 + hydrogen chloride (Cl) | chlorination of a saturated carbon | -0.961 |
| CC(=O)OC=NOC(=O)Cc1ccncc1 + chlorine (ClCl) = CC(=O)OC=NOC(=O)C(Cl)c1ccncc1 + hydrogen chloride (Cl) | chlorination of a saturated carbon | -0.980 |
| CC(=O)OC=NOC(C)=O + chlorine (ClCl) = CC(=O)ON=COC(=O)CCl + hydrogen chloride (Cl) | chlorination of a saturated carbon | -0.913 |
| CC(=O)OC=NOC(C)=O + methane (C) = ethane (CC) + CC(=O)ON=COC=O | exchange of groups with methane | 0.491 |
| CC(=O)OC=NOC(C)=O + hydrogen ([H][H]) = CC(=O)OCNOC(C)=O | hydrogenation of the C=N bond | -1.069 |
| CC(=O)OC=NOC(C)=O + chlorine (ClCl) = CC(=O)OC=NOC(=O)CCl + hydrogen chloride (Cl) | chlorination of a saturated carbon | -0.983 |
| CC(=O)OC=NOC(C)=O + water (O) = acetic acid (CC(=O)O) + CC(=O)ON=CO | hydrolysis of the C(=O)-O bond | -0.317 |
| CC(=O)OCC(=O)ON=CC(F)(F)F + chlorine (ClCl) = O=C(CCl)OCC(=O)ON=CC(F)(F)F + hydrogen chloride (Cl) | chlorination of a saturated carbon | -0.976 |
| CC(=O)OCC(=O)ON=CC(F)(F)F + water (O) = acetic acid (CC(=O)O) + O=C(CO)ON=CC(F)(F)F | hydrolysis of the C(=O)-O bond | 0.062 |
| CC(=O)OCC(=O)ON=CC(F)(F)F + hydrogen ([H][H]) = CC(=O)OCC(=O)ONCC(F)(F)F | hydrogenation of the C=N bond | -1.123 |
| CC(=O)OCC(=O)ON=CC(F)(F)F + chlorine (ClCl) = CC(=O)OC(Cl)C(=O)ON=CC(F)(F)F + hydrogen chloride (Cl) | chlorination of a saturated carbon | -1.037 |
| CC(=O)OCC(=O)ON=CC(F)(F)F + methane (C) = CC(=O)ON=CC(F)(F)F + methyl acetate (COC(C)=O) | exchange of groups with methane | 0.050 |
| CC(=O)OCC(=O)ON=CC(F)(F)F + methane (C) = ethyl acetate (CCOC(C)=O) + O=CON=CC(F)(F)F | exchange of groups with methane | 0.202 |
| CC(=O)OCC(=O)ON=Cc1ccc(C#N)cc1 + methane (C) = ethane (CC) + N#Cc1ccc(C=NOC(=O)COC=O)cc1 | exchange of groups with methane | 0.463 |
| CC(=O)OCC(=O)ON=Cc1ccc(C#N)cc1 + chlorine (ClCl) = CC(=O)OC(Cl)C(=O)ON=Cc1ccc(C#N)cc1 + hydrogen chloride (Cl) | chlorination of a saturated carbon | -1.073 |
| CC(=O)OCC(=O)ON=Cc1ccc(C#N)cc1 + chlorine (ClCl) = N#Cc1ccc(C=NOC(=O)COC(=O)CCl)cc1 + hydrogen chloride (Cl) | chlorination of a saturated carbon | -0.977 |
| CC(=O)OCC(=O)ON=Cc1ccc(C#N)cc1 + chlorine (ClCl) = CC(=O)OCC(=O)ON=Cc1ccc(C#N)cc1Cl + hydrogen chloride (Cl) | chlorination of the aromatic ring | -1.174 |
| CC(=O)OCC(=O)ON=Cc1ccc(C#N)cc1 + chlorine (ClCl) = CC(=O)OCC(=O)ON=Cc1ccc(C#N)c(Cl)c1 + hydrogen chloride (Cl) | chlorination of the aromatic ring | -1.163 |
| CC(=O)OCC(=O)ON=Cc1ccc(C#N)cc1 + hydrogen ([H][H]) = CC(=O)OCC(=O)ONCc1ccc(C#N)cc1 | hydrogenation of the C=N bond | -0.761 |
| CC(=O)OCC(=O)ON=Cc1ccc(C#N)cc1 + water (O) = acetic acid (CC(=O)O) + N#Cc1ccc(C=NOC(=O)CO)cc1 | hydrolysis of the C(=O)-O bond | 0.051 |
| CC(=O)OCC(=O)ON=Cc1ccc(C#N)cc1 + nitric acid (O[N+](=O)[O-]) = CC(=O)OCC(=O)ON=Cc1ccc(C#N)c([N+](=O)[O-])c1 + water (O) | nitration of the aromatic ring with nitric acid | -0.983 |
| CC(=O)OCC(=O)ON=Cc1ccncc1 + methane (C) = ethane (CC) + O=COCC(=O)ON=Cc1ccncc1 | exchange of groups with methane | 0.461 |
| CC(=O)OCC(=O)ON=Cc1ccncc1 + water (O) = acetic acid (CC(=O)O) + O=C(CO)ON=Cc1ccncc1 | hydrolysis of the C(=O)-O bond | 0.048 |
| CC(=O)OCC(=O)ON=Cc1ccncc1 + chlorine (ClCl) = CC(=O)OC(Cl)C(=O)ON=Cc1ccncc1 + hydrogen chloride (Cl) | chlorination of a saturated carbon | -1.067 |
| CC(=O)OCC(=O)ON=Cc1ccncc1 + chlorine (ClCl) = CC(=O)OCC(=O)ON=Cc1ccncc1Cl + hydrogen chloride (Cl) | chlorination of the aromatic ring | -1.152 |
| CC(=O)OCC(=O)ON=Cc1ccncc1 + hydrogen ([H][H]) = CC(=O)OCC(=O)ONCc1ccncc1 | hydrogenation of the C=N bond | -0.766 |
| CC(=O)OCC(=O)ON=Cc1ccncc1 + nitric acid (O[N+](=O)[O-]) = CC(=O)OCC(=O)ON=Cc1ccncc1[N+](=O)[O-] + water (O) | nitration of the aromatic ring with nitric acid | -1.046 |
| CC(=O)OCC(=O)ON=Cc1ccncc1 + chlorine (ClCl) = O=C(CCl)OCC(=O)ON=Cc1ccncc1 + hydrogen chloride (Cl) | chlorination of a saturated carbon | -0.971 |
| CC(=O)OCC(=O)ON=Cc1ccncc1 + nitric acid (O[N+](=O)[O-]) = CC(=O)OCC(=O)ON=Cc1ccnc([N+](=O)[O-])c1 + water (O) | nitration of the aromatic ring with nitric acid | -1.205 |
| CC(=O)ON=CBr + methane (C) = ethane (CC) + O=CON=CBr | exchange of groups with methane | 0.404 |
| CC(=O)ON=CBr + hydrogen chloride (Cl) = CC(=O)ON=CCl + hydrogen bromide (Br) | exchange of bromine for chlorine | 0.057 |
| CC(=O)ON=CBr + hydrogen ([H][H]) = CC(=O)ONCBr | hydrogenation of the C=N bond | -1.064 |
| CC(=O)ON=CBr + chlorine (ClCl) = O=C(CCl)ON=CBr + hydrogen chloride (Cl) | chlorination of a saturated carbon | -0.956 |
| CC(=O)ON=CC(C)(C)C + methane (C) = ethane (CC) + CC(C)(C)C=NOC=O | exchange of groups with methane | 0.360 |
| CC(=O)ON=CC(C)(C)C + chlorine (ClCl) = CC(=O)ON=CC(C)(C)CCl + hydrogen chloride (Cl) | chlorination of a saturated carbon | -1.208 |
| CC(=O)ON=CC(C)(C)C + chlorine (ClCl) = CC(C)(C)C=NOC(=O)CCl + hydrogen chloride (Cl) | chlorination of a saturated carbon | -0.998 |
| CC(=O)ON=CC(C)(C)C + hydrogen ([H][H]) = CC(=O)ONCC(C)(C)C | hydrogenation of the C=N bond | -0.792 |
| CC(=O)ON=CC(C)(C)C + methane (C) = isobutane (CC(C)C) + CC=NOC(C)=O | exchange of groups with methane | 0.193 |
| CC(=O)ON=CC(F)(F)F + chlorine (ClCl) = O=C(CCl)ON=CC(F)(F)F + hydrogen chloride (Cl) | chlorination of a saturated carbon | -0.929 |
| CC(=O)ON=CC(F)(F)F + methane (C) = ethane (CC) + O=CON=CC(F)(F)F | exchange of groups with methane | 0.391 |
| CC(=O)ON=CC(F)(F)F + hydrogen ([H][H]) = CC(=O)ONCC(F)(F)F | hydrogenation of the C=N bond | -1.140 |
| CC(=O)ON=CC(N)=O + hydrogen ([H][H]) = CC(=O)ONCC(N)=O | hydrogenation of the C=N bond | -0.901 |
| CC(=O)ON=CC(N)=O + methane (C) = C=NOC(C)=O + acetamide (CC(N)=O) | exchange of groups with methane | 0.266 |
| CC(=O)ON=CC(N)=O + chlorine (ClCl) = NC(=O)C=NOC(=O)CCl + hydrogen chloride (Cl) | chlorination of a saturated carbon | -0.951 |
| CC(=O)ON=CC(N)=O + water (O) = CC(=O)ON=CC(=O)O + ammonia (N) | hydrolysis of the C(=O)-N bond | 0.226 |
| CC(=O)ON=CC(N)=O + methane (C) = ethane (CC) + NC(=O)C=NOC=O | exchange of groups with methane | 0.438 |
| CC(=O)ON=CC1CO1 + methane (C) = C=NOC(C)=O + methyloxirane (CC1CO1) | exchange of groups with methane | 0.232 |
| CC(=O)ON=CC1CO1 + methane (C) = ethane (CC) + O=CON=CC1CO1 | exchange of groups with methane | 0.366 |
| CC(=O)ON=CC1CO1 + chlorine (ClCl) = CC(=O)ON=CC1(Cl)CO1 + hydrogen chloride (Cl) | chlorination of a saturated carbon | -1.225 |
| CC(=O)ON=CC1CO1 + water (O) = CC(=O)ON=CC(O)CO | opening of the epoxide with water | -1.026 |
| CC(=O)ON=CC1CO1 + hydrogen ([H][H]) = CC(=O)ONCC1CO1 | hydrogenation of the C=N bond | -0.886 |
| CC(=O)ON=CC1CO1 + chlorine (ClCl) = CC(=O)ON=CC1OC1Cl + hydrogen chloride (Cl) | chlorination of a saturated carbon | -1.270 |
| CC(=O)ON=CCF + chlorine (ClCl) = O=C(CCl)ON=CCF + hydrogen chloride (Cl) | chlorination of a saturated carbon | -0.937 |
| CC(=O)ON=CCF + chlorine (ClCl) = CC(=O)ON=CC(F)Cl + hydrogen chloride (Cl) | chlorination of a saturated carbon | -1.251 |
| CC(=O)ON=CCF + hydrogen ([H][H]) = CC(=O)ONCCF | hydrogenation of the C=N bond | -0.912 |
| CC(=O)ON=CCF + methane (C) = CC=NOC(C)=O + fluoromethane (CF) | exchange of groups with methane | 0.083 |
| CC(=O)ON=CCF + methane (C) = C=NOC(C)=O + CCF | exchange of groups with methane | 0.158 |
| CC(=O)ON=CCN + chlorine (ClCl) = CC(=O)ON=CC(N)Cl + hydrogen chloride (Cl) | chlorination of a saturated carbon | -1.411 |
| CC(=O)ON=CCN + chlorine (ClCl) = NCC=NOC(=O)CCl + hydrogen chloride (Cl) | chlorination of a saturated carbon | -0.970 |
| CC(=O)ON=CCN + methane (C) = C=NOC(C)=O + ethylamine (CCN) | exchange of groups with methane | 0.319 |
| CC(=O)ON=CCN + hydrogen ([H][H]) = CC(=O)ONCCN | hydrogenation of the C=N bond | -0.888 |
| CC(=O)ON=CCN + methane (C) = CC=NOC(C)=O + methylamine (CN) | exchange of groups with methane | 0.160 |